Calculated heats of reaction (isolated molecules, 298.15 K, from a machine-learned potential, ±0.03 eV):

reaction,reaction enthalpy (eV),Gibbs energy of reaction (eV)
O=C(OCBr)c1ccccc1 + hydrogen chloride (Cl) → O=C(OCCl)c1ccccc1 + hydrogen bromide (Br),0.123,0.101
O=C(OCBr)c1ccccc1 + chlorine (ClCl) → O=C(OC(Cl)Br)c1ccccc1 + hydrogen chloride (Cl),-1.084,-1.058
O=C(OCBr)c1ccccc1 + nitric acid (O[N+](=O)[O-]) → O=C(OCBr)c1ccccc1[N+](=O)[O-] + water (O),-1.002,-0.932
O=C(OCBr)c1ccccc1 + ammonia (N) → NCOC(=O)c1ccccc1 + hydrogen bromide (Br),-0.109,-0.100
O=C(OCBr)c1ccccc1 + chlorine (ClCl) → O=C(OCBr)c1cccc(Cl)c1 + hydrogen chloride (Cl),-1.241,-1.214
O=C(OCBr)c1ccccc1 + chlorine (ClCl) → O=C(OCBr)c1ccccc1Cl + hydrogen chloride (Cl),-0.962,-0.952
O=C(OCBr)c1ccccc1 + water (O) → benzoic acid (O=C(O)c1ccccc1) + OCBr,0.036,-0.040
O=C(OCBr)c1ccccc1 + nitric acid (O[N+](=O)[O-]) → O=C(OCBr)c1ccc([N+](=O)[O-])cc1 + water (O),-1.245,-1.179